## Calculated electron affinities of radicals (gas phase, 298.15 K, ±2 kJ/mol)

| radical | anion | electron affinity (kJ/mol) |
| --- | --- | --- |
| [CH2]C(=O)C(C)(C)COC | [CH2-]C(=O)C(C)(C)COC | 189.1 |
| [O]C1COC(C2CC2)C1 | [O-]C1COC(C2CC2)C1 | 208.5 |
| C=CC1CC([O])CO1 | C=CC1CC([O-])CO1 | 215.6 |